Calculated torsional profiles of O=C1C=CC[C@@H](C2CC2)C1 (isolated molecules, the rest relaxed at each angle, atoms numbered as in the SMILES, hydrogens last, from a machine-learned potential, ±0.1 kcal/mol)

C5-C6-C7-C8 angle (degrees): energy (kcal/mol)
0: 3.0
60: 2.4
120: 2.8
180: 1.5
240: 2.3
300: 2.7